A molecule relaxed and distorted: calculated positions (Å); atoms in the order of the SMILES, hydrogens last

## CSBC[N+](=O)[O-]

Relaxed:
atom,x (Å),y (Å),z (Å)
C1,-0.052,2.319,-1.199
S2,0.378,1.168,0.134
B3,-0.305,-0.354,-0.404
C4,-0.185,-1.664,0.466
N5,0.561,-1.474,1.737
O6,-0.079,-1.124,2.717
O7,1.770,-1.646,1.709
H8,-1.029,2.752,-1.007
H9,0.697,3.105,-1.203
H10,-0.050,1.804,-2.153
H11,-0.873,-0.429,-1.445
H12,0.340,-2.436,-0.091
H13,-1.177,-2.022,0.737

0.201 eV higher:
atom,x (Å),y (Å),z (Å)
C1,-0.063,2.273,-1.217
S2,0.388,1.153,0.115
B3,-0.325,-0.350,-0.387
C4,-0.182,-1.685,0.483
N5,0.585,-1.482,1.740
O6,-0.053,-1.155,2.693
O7,1.776,-1.626,1.726
H8,-1.029,2.750,-1.035
H9,0.701,3.099,-1.170
H10,-0.076,1.795,-2.127
H11,-0.865,-0.410,-1.458
H12,0.364,-2.428,-0.088
H13,-1.171,-1.995,0.728